Computed positions (Å), relaxed molecules. Atoms in the order of the SMILES, hydrogens last

O1: at (-5.507, 2.254, 0.317)
C2: at (-5.640, 1.082, 0.093)
O3: at (-6.784, 0.560, -0.402)
C4: at (-4.611, 0.007, 0.334)
C5: at (-3.266, 0.558, 0.680)
C6: at (-2.158, 0.251, 0.006)
C7: at (-0.816, 0.763, 0.321)
C8: at (0.145, 1.052, -0.812)
C9: at (0.385, -0.118, 0.086)
C10: at (1.543, -0.087, 1.057)
C11: at (2.831, -0.499, 0.396)
C12: at (3.760, 0.451, -0.024)
C13: at (4.924, 0.067, -0.683)
C14: at (5.172, -1.278, -0.934)
C15: at (4.253, -2.235, -0.517)
C16: at (3.094, -1.847, 0.145)
H17: at (-7.393, 1.301, -0.506)
H18: at (-5.008, -0.615, 1.143)
H19: at (-4.566, -0.632, -0.548)
H20: at (-3.219, 1.246, 1.517)
H21: at (-2.224, -0.425, -0.843)
H22: at (-0.759, 1.424, 1.176)
H23: at (-0.206, 0.868, -1.817)
H24: at (0.796, 1.908, -0.706)
H25: at (0.174, -1.093, -0.336)
H26: at (1.642, 0.925, 1.458)
H27: at (1.330, -0.748, 1.901)
H28: at (3.572, 1.499, 0.170)
H29: at (5.636, 0.817, -0.998)
H30: at (6.076, -1.578, -1.444)
H31: at (4.440, -3.284, -0.703)
H32: at (2.384, -2.597, 0.470)

Bonds of each atom but hydrogen, with their lengths:
O1: C2 1.201
C2: O1 1.201, O3 1.351, C4 1.507
O3: C2 1.351, H17 0.965
C4: C2 1.507, C5 1.494, H18 1.095, H19 1.090
C5: C4 1.494, C6 1.333, H20 1.084
C6: C5 1.333, C7 1.470, H21 1.087
C7: C6 1.470, C8 1.514, C9 1.508, H22 1.082
C8: C7 1.514, C9 1.494, H23 1.080, H24 1.081
C9: C7 1.508, C8 1.494, C10 1.512, H25 1.083
C10: C9 1.512, C11 1.505, H26 1.093, H27 1.093
C11: C10 1.505, C12 1.394, C16 1.396
C12: C11 1.394, C13 1.392, H28 1.082
C13: C12 1.392, C14 1.391, H29 1.081
C14: C13 1.391, C15 1.391, H30 1.080
C15: C14 1.391, C16 1.390, H31 1.082
C16: C11 1.396, C15 1.390, H32 1.083

Double bonds: O1=C2, C5=C6
Aromatic bonds: C11:C12, C11:C16, C12:C13, C13:C14, C14:C15, C15:C16

SMILES: O=C(O)C/C=C/[C@@H]1C[C@H]1Cc1ccccc1

---

C1: at (1.523, -1.657, -2.075)
C2: at (1.417, -0.593, -1.282)
C3: at (0.175, -0.273, -0.506)
S4: at (0.616, -0.292, 1.264)
C5: at (-0.931, 0.139, 1.970)
C6: at (-1.527, -0.713, 2.796)
F7: at (-2.656, -0.385, 3.433)
C8: at (-0.411, 1.061, -0.972)
N9: at (0.194, 2.173, -0.489)
O10: at (-1.325, 1.085, -1.772)
H11: at (2.429, -1.849, -2.631)
H12: at (0.705, -2.355, -2.191)
H13: at (2.244, 0.100, -1.180)
H14: at (-0.590, -1.025, -0.689)
H15: at (-1.360, 1.113, 1.773)
H16: at (-1.169, -1.703, 3.040)
H17: at (0.833, 2.107, 0.282)
H18: at (-0.169, 3.066, -0.769)

Bonds of each atom but hydrogen, with their lengths:
C1: C2 1.331, H11 1.080, H12 1.082
C2: C1 1.331, C3 1.499, H13 1.084
C3: C2 1.499, S4 1.824, C8 1.530, H14 1.088
S4: C3 1.824, C5 1.754
C5: S4 1.754, C6 1.328, H15 1.082
C6: C5 1.328, F7 1.337, H16 1.081
F7: C6 1.337
C8: C3 1.530, N9 1.355, O10 1.215
N9: C8 1.355, H17 1.004, H18 1.004
O10: C8 1.215

Double bonds: C1=C2, C5=C6, C8=O10

SMILES: C=C[C@@H](S/C=C/F)C(N)=O

---

N1: at (0.183, -2.020, 1.126)
C2: at (-0.583, -1.655, 0.016)
C3: at (-0.656, -0.428, -0.523)
C4: at (0.091, 0.729, -0.067)
C5: at (0.039, 1.916, -0.686)
O6: at (0.695, 3.047, -0.309)
H7: at (0.428, -2.995, 1.147)
H8: at (0.996, -1.447, 1.284)
H9: at (-1.206, -2.447, -0.374)
H10: at (-1.332, -0.290, -1.355)
H11: at (0.702, 0.644, 0.826)
H12: at (-0.554, 2.082, -1.574)
H13: at (1.196, 2.864, 0.489)

Bonds of each atom but hydrogen, with their lengths:
N1: C2 1.397, H7 1.006, H8 1.007
C2: N1 1.397, C3 1.342, H9 1.081
C3: C2 1.342, C4 1.451, H10 1.081
C4: C3 1.451, C5 1.340, H11 1.085
C5: C4 1.340, O6 1.361, H12 1.081
O6: C5 1.361, H13 0.960

Double bonds: C2=C3, C4=C5

SMILES: N/C=C\C=C\O

---

C1: at (2.806, -1.987, -1.897)
O2: at (2.044, -0.994, -1.245)
C3: at (1.044, -1.564, -0.439)
C4: at (-0.304, -1.852, -1.004)
C5: at (-0.196, -0.794, -0.242)
C6: at (-0.754, 0.376, 0.395)
C7: at (0.084, 1.238, 1.105)
C8: at (-0.440, 2.364, 1.727)
C9: at (-1.801, 2.635, 1.647)
C10: at (-2.641, 1.777, 0.939)
C11: at (-2.122, 0.654, 0.314)
H12: at (3.577, -1.480, -2.470)
H13: at (3.280, -2.659, -1.176)
H14: at (2.184, -2.580, -2.573)
H15: at (1.466, -2.182, 0.352)
H16: at (-0.905, -2.485, -1.629)
H17: at (1.141, 1.017, 1.155)
H18: at (0.213, 3.030, 2.274)
H19: at (-2.209, 3.510, 2.131)
H20: at (-3.700, 1.988, 0.877)
H21: at (-2.767, -0.017, -0.237)

Bonds of each atom but hydrogen, with their lengths:
C1: O2 1.411, H12 1.086, H13 1.094, H14 1.093
O2: C1 1.411, C3 1.405
C3: O2 1.405, C4 1.490, C5 1.473, H15 1.089
C4: C3 1.490, C5 1.308, H16 1.074
C5: C3 1.473, C4 1.308, C6 1.444
C6: C5 1.444, C7 1.396, C11 1.398
C7: C6 1.396, C8 1.389, H17 1.081
C8: C7 1.389, C9 1.390, H18 1.081
C9: C8 1.390, C10 1.394, H19 1.080
C10: C9 1.394, C11 1.386, H20 1.082
C11: C6 1.398, C10 1.386, H21 1.082

Double bond: C4=C5
Aromatic bonds: C6:C7, C6:C11, C7:C8, C8:C9, C9:C10, C10:C11

SMILES: CO[C@@H]1C=C1c1ccccc1